Dumbbell cut from germanium, Ge25H36, heated, 1.5 ps at each temperature, calculated

| temperature (K) | bonds left from before heating | pieces | outcome |
| --- | --- | --- | --- |
| 300 | 100% | 1 | holds its shape |
| 700 | 100% | 1 | holds its shape |
| 1100 | 100% | 1 | holds its shape |
| 1600 | 100% | 1 | holds its shape |
| 2200 | 100% | 1 | holds its shape |